Calculated isomers (gas phase, 298.15 K, machine-learned potential, ±0.2 kcal/mol)

C6H12N2O2S:

isomer: ΔH relative to the lowest isomer listed (kcal/mol)
- C/N=C(/CNC(C)=O)[S@](C)=O: 2.2
- C/N=C(\CNC(C)=O)[S@](C)=O: 0.0

C3H4:

- allene, C=C=C: 0.9
- C1=CC1: 23.5
- propyne, C#CC: 0.0

C4H6OS:

- CC#C[S@](C)=O: 48.7
- OCCC#CS: 32.2
- C[S@](=O)C1C=C1: 64.9
- C#CCOCS: 43.4
- CC(=O)C(C)=S: 0.0
- OCC=C=CS: 33.2
- C=C[C@H]1O[C@H]1S: 30.7
- C=C[C@H](S)C=O: 11.1